**Conformers, calculated (gas phase, atoms numbered as in the SMILES, hydrogens last, from a machine-learned potential, ±0.4 kJ/mol)**

**C[S@](=O)[C@H]1C[C@H]1CCO**

conformer: shape | relative energy (kJ/mol)
1: C1-S2-C4-C5 69°; C5-C6-C7-C8 150°; C6-C7-C8-O9 -66°; C7-C8-O9-H21 -46°; hydrogen bond O9-H···O3 2.07 Å | 0.00
2: C1-S2-C4-C5 86°; C5-C6-C7-C8 -37°; C6-C7-C8-O9 70°; C7-C8-O9-H21 24°; hydrogen bond O9-H···O3 1.91 Å | 7.63
3: C1-S2-C4-C5 91°; C5-C6-C7-C8 -88°; C6-C7-C8-O9 -61°; C7-C8-O9-H21 -68° | 9.13
4: C1-S2-C4-C5 2°; C5-C6-C7-C8 172°; C6-C7-C8-O9 -50°; C7-C8-O9-H21 -44°; hydrogen bond O9-H···O3 1.84 Å | 10.37

**C[S@](=O)[C@H]1C[C@@H]1CCO**

1: C1-S2-C4-C5 -8°; C5-C6-C7-C8 -140°; C6-C7-C8-O9 -52°; C7-C8-O9-H21 81°; hydrogen bond O9-H···O3 1.99 Å | 0.00
2: C1-S2-C4-C5 80°; C5-C6-C7-C8 88°; C6-C7-C8-O9 -63°; C7-C8-O9-H21 59° | 3.18
3: C1-S2-C4-C5 80°; C5-C6-C7-C8 -151°; C6-C7-C8-O9 68°; C7-C8-O9-H21 -177° | 3.43
4: C1-S2-C4-C5 78°; C5-C6-C7-C8 -154°; C6-C7-C8-O9 178°; C7-C8-O9-H21 178° | 5.41
5: C1-S2-C4-C5 80°; C5-C6-C7-C8 -152°; C6-C7-C8-O9 177°; C7-C8-O9-H21 65° | 6.07

**C[S@](=O)[C@@H]1C[C@H]1CCO**

1: C1-S2-C4-C5 -108°; C5-C6-C7-C8 150°; C6-C7-C8-O9 -63°; C7-C8-O9-H21 80°; hydrogen bond O9-H···O3 1.99 Å | 0.00
2: C1-S2-C4-C5 148°; C5-C6-C7-C8 155°; C6-C7-C8-O9 -66°; C7-C8-O9-H21 -175° | 11.56
3: C1-S2-C4-C5 148°; C5-C6-C7-C8 -87°; C6-C7-C8-O9 64°; C7-C8-O9-H21 -60° | 13.78